Distorted molecules: computed positions (Å), displacements from the relaxed shape (Å), forces (meV/Å, ±9) and work on the way back, half of force times distance (meV); atoms in the order of the SMILES, hydrogens last

# CC(C)CC(=C=O)[S@@](C)=O

Positions:
C1 -1.075 -2.256 1.479
C2 -0.900 -0.995 0.642
C3 -1.909 0.070 1.048
C4 0.534 -0.478 0.783
C5 0.879 0.623 -0.189
C6 0.970 1.899 0.100
O7 1.041 3.043 0.297
S8 1.170 0.154 -1.841
C9 1.345 1.718 -2.636
O10 2.696 -0.398 -1.842
H11 -2.089 -2.643 1.395
H12 -0.885 -2.042 2.533
H13 -0.384 -3.037 1.165
H14 -1.061 -1.250 -0.410
H15 -2.929 -0.286 0.912
H16 -1.789 0.981 0.462
H17 -1.781 0.327 2.103
H18 0.696 -0.128 1.805
H19 1.242 -1.294 0.620
H20 2.104 2.343 -2.170
H21 0.361 2.181 -2.591
H22 1.621 1.519 -3.668

Displacements:
C1 0.000 0.000 0.000
C2 0.000 0.000 0.000
C3 0.000 0.000 0.000
C4 0.000 0.000 0.000
C5 0.000 0.000 0.000
C6 0.000 0.000 0.000
O7 0.000 0.000 0.000
S8 -0.139 0.049 0.000
C9 0.000 0.000 0.000
O10 0.000 0.000 0.000
H11 0.000 0.000 0.000
H12 0.000 0.000 0.000
H13 0.000 0.000 0.000
H14 0.000 0.000 0.000
H15 0.000 0.000 0.000
H16 0.000 0.000 0.000
H17 0.000 0.000 0.000
H18 0.000 0.000 0.000
H19 0.000 0.000 0.000
H20 0.000 0.000 0.000
H21 0.000 0.000 0.000
H22 0.000 0.000 0.000

Forces:
C1 31 16 -10
C2 -27 26 7
C3 7 11 19
C4 48 -80 12
C5 -459 227 435
C6 -19 283 67
O7 29 -136 33
S8 5017 -2012 -230
C9 -528 538 -133
O10 -4040 1055 -129
H11 -16 -1 -3
H12 -6 4 3
H13 9 -11 -2
H14 -10 -12 10
H15 4 -1 0
H16 -9 -1 -1
H17 -10 -3 -21
H18 0 37 -27
H19 27 15 -24
H20 8 -172 108
H21 -19 339 -182
H22 -41 -121 70

Work:
C1 0
C2 0
C3 0
C4 0
C5 0
C6 0
O7 0
S8 398
C9 0
O10 0
H11 0
H12 0
H13 0
H14 0
H15 0
H16 0
H17 0
H18 0
H19 0
H20 0
H21 0
H22 0

Sum of the work: 398 meV. Energy above the relaxed shape: 461 meV

# C[Si](C)(C)[C@@H]1CC(=O)OC1=O

Positions:
C1 -1.542 0.860 1.551
Si2 -0.376 -0.333 0.897
C3 -1.370 -1.331 -0.582
C4 0.337 -1.449 2.008
C5 1.040 0.586 -0.089
C6 0.550 1.550 -1.239
C7 0.808 0.889 -2.509
O8 0.177 1.282 -3.613
O9 1.469 -0.066 -2.192
C10 1.873 -0.329 -0.939
O11 2.625 -1.190 -0.589
H12 -2.343 0.364 2.173
H13 -1.932 1.415 0.877
H14 -0.915 1.410 2.324
H15 -2.124 -1.840 -0.157
H16 -0.733 -1.936 -1.074
H17 -1.760 -0.543 -1.349
H18 -0.413 -2.038 2.526
H19 0.824 -1.007 2.692
H20 1.206 -2.073 1.453
H21 1.699 1.014 0.793
H22 -0.603 1.862 -1.095
H23 0.988 2.547 -1.118

Displacements:
C1 -0.075 -0.037 -0.038
Si2 -0.003 0.011 0.169
C3 -0.055 -0.069 0.012
C4 -0.072 0.058 0.062
C5 0.033 -0.057 0.063
C6 0.073 -0.078 -0.047
C7 0.062 -0.055 0.003
O8 -0.172 0.052 -0.017
O9 -0.112 0.067 0.115
C10 0.027 -0.025 0.015
O11 0.013 -0.052 -0.004
H12 -0.093 -0.017 0.027
H13 0.024 -0.159 -0.012
H14 -0.016 -0.088 0.024
H15 0.038 -0.050 -0.002
H16 -0.050 0.067 0.012
H17 -0.052 0.050 0.011
H18 -0.067 0.104 0.115
H19 -0.099 -0.046 -0.046
H20 0.065 0.075 0.000
H21 0.067 -0.084 0.178
H22 -0.019 0.002 0.031
H23 -0.031 -0.026 0.074

Forces:
C1 2363 -3083 6986
Si2 -1469 -413 -5575
C3 1234 6186 459
C4 -3 -5605 -3772
C5 760 1075 996
C6 -3555 3471 3999
C7 -8096 8086 -4314
O8 4050 -2849 4726
O9 5650 -8622 -4171
C10 -781 112 3932
O11 -140 380 -1296
H12 739 371 -806
H13 -2586 4038 -4293
H14 -978 41 -919
H15 -2807 -1785 1267
H16 2105 -2225 -1672
H17 476 -1375 1387
H18 66 -575 -303
H19 3649 3477 5253
H20 -2342 939 1147
H21 -1080 -395 -2007
H22 2379 -1031 -648
H23 367 -222 -378

Work:
C1 164
Si2 471
C3 245
C4 279
C5 -13
C6 359
C7 480
O8 463
O9 845
C10 -18
O11 8
H12 48
H13 326
H14 5
H15 10
H16 137
H17 39
H18 50
H19 381
H20 41
H21 198
H22 34
H23 17

Sum of the work: 4570 meV. Energy above the relaxed shape: 4449 meV